Proton affinities (computed, gas phase, 298.15 K, from a machine-learned potential, ±2 kJ/mol):

OCc1cccc(C=CCc2ccccc2)c1:

ion formed,atom,proton affinity (kJ/mol)
[OH2+]Cc1cccc(C=CCc2ccccc2)c1,O,854

COC(=O)CCCCCC(=O)O:

ion formed,atom,proton affinity (kJ/mol)
COC(=O)CCCCCC(O)=[OH+],O,901
COC(=[OH+])CCCCCC(=O)O,O,893
C[OH+]C(=O)CCCCCC(=O)O,O,836

O=[N+]([O-])c1ccc(C2C=COC=C2)cc1:

ion formed,atom,proton affinity (kJ/mol)
O=[N+]([O-])c1ccc(C2C=C[OH+]C=C2)cc1,O,725

N#CC(N)C(=O)NC[N+](=O)[O-]:

ion formed,atom,proton affinity (kJ/mol)
N#CC([NH3+])C(=O)NC[N+](=O)[O-],N,835
N#CC(N)C(=[OH+])NC[N+](=O)[O-],O,820
[NH+]#CC(N)C(=O)NC[N+](=O)[O-],N,786

CN(C)C1CCC(C(N)=O)C1:

ion formed,atom,proton affinity (kJ/mol)
C[NH+](C)C1CCC(C(N)=O)C1,N,1033

CN(C)C1=CC1CC(=O)O:

ion formed,atom,proton affinity (kJ/mol)
C[NH+](C)C1=CC1CC(=O)O,N,929